# Conformers, calculated (gas phase, atoms numbered as in the SMILES, hydrogens last, from a machine-learned potential, ±0.1 kcal/mol)

## COCCO[C@@]1(O)C[C@@H]1C#C[C@@]1(OC(C)(C)C)CCC[C@H]1C(C)=O

conformer: shape | relative energy (kcal/mol)
1: C1-O2-C3-C4 -179°; O2-C3-C4-O5 -172°; C3-C4-O5-C6 -91°; C4-O5-C6-O7 -59°; O5-C6-O7-H32 -74°; hydrogen bond O7-H···O24 1.96 Å | 0.00
2: C1-O2-C3-C4 74°; O2-C3-C4-O5 73°; C3-C4-O5-C6 -70°; C4-O5-C6-O7 83°; O5-C6-O7-H32 -70°; hydrogen bond O7-H···O2 1.82 Å | 0.03
3: C1-O2-C3-C4 61°; O2-C3-C4-O5 59°; C3-C4-O5-C6 179°; C4-O5-C6-O7 65°; O5-C6-O7-H32 -89°; hydrogen bond O7-H···O24 1.90 Å | 0.40
4: C1-O2-C3-C4 -179°; O2-C3-C4-O5 81°; C3-C4-O5-C6 -75°; C4-O5-C6-O7 80°; O5-C6-O7-H32 -75°; hydrogen bond O7-H···O2 1.89 Å | 3.24
5: C1-O2-C3-C4 180°; O2-C3-C4-O5 -77°; C3-C4-O5-C6 94°; C4-O5-C6-O7 57°; O5-C6-O7-H32 -128° | 3.32

## COCCO[C@@]1(O)C[C@@H]1C#C[C@]1(OC(C)(C)C)CCC[C@@H]1C(C)=O

1: C1-O2-C3-C4 -173°; O2-C3-C4-O5 63°; C3-C4-O5-C6 53°; C4-O5-C6-O7 52°; O5-C6-O7-H32 156°; hydrogen bond O7-H···O24 1.90 Å | 0.00
2: C1-O2-C3-C4 -179°; O2-C3-C4-O5 175°; C3-C4-O5-C6 100°; C4-O5-C6-O7 -62°; O5-C6-O7-H32 -84°; hydrogen bond O7-H···O24 1.88 Å | 0.03
3: C1-O2-C3-C4 -175°; O2-C3-C4-O5 72°; C3-C4-O5-C6 -155°; C4-O5-C6-O7 -68°; O5-C6-O7-H32 158°; hydrogen bond O7-H···O24 1.91 Å | 0.80
4: C1-O2-C3-C4 -178°; O2-C3-C4-O5 -171°; C3-C4-O5-C6 -91°; C4-O5-C6-O7 66°; O5-C6-O7-H32 156°; hydrogen bond O7-H···O24 1.90 Å | 1.60
5: C1-O2-C3-C4 59°; O2-C3-C4-O5 58°; C3-C4-O5-C6 -177°; C4-O5-C6-O7 61°; O5-C6-O7-H32 157°; hydrogen bond O7-H···O24 1.88 Å | 2.45